Electron affinities of radicals, calculated (gas phase, 298.15 K, from a machine-learned potential, ±0.5 kcal/mol)

radical	anion	electron affinity (kcal/mol)
CC(C)C([NH])C[N+](=O)[O-]	CC(C)C([NH-])C[N+](=O)[O-]	39.1